Effects of one substituent, calculated (gas phase, 298.15 K, ±0.03 eV)

Bond dissociation enthalpy:

substituent: molecule; product; bond dissociation enthalpy (eV)
- carbamoyl: NC(=O)c1cccc(C(=O)CC(=O)O)c1; NC(=O)c1[c]c(C(=O)CC(=O)O)ccc1 + [H]; 4.789
- acetyl: CC(=O)c1cccc(C(=O)CC(=O)O)c1; CC(=O)c1[c]c(C(=O)CC(=O)O)ccc1 + [H]; 4.799
- tert-butyl: CC(C)(C)c1cccc(C(=O)CC(=O)O)c1; CC(C)(C)c1[c]c(C(=O)CC(=O)O)ccc1 + [H]; 4.803
- dimethylamino: CN(C)c1cccc(C(=O)CC(=O)O)c1; CN(C)c1[c]c(C(=O)CC(=O)O)ccc1 + [H]; 4.824
- isopropyl: CC(C)c1cccc(C(=O)CC(=O)O)c1; CC(C)c1[c]c(C(=O)CC(=O)O)ccc1 + [H]; 4.828
- vinyl: C=Cc1cccc(C(=O)CC(=O)O)c1; C=Cc1[c]c(C(=O)CC(=O)O)ccc1 + [H]; 4.830
- methylthio: CSc1cccc(C(=O)CC(=O)O)c1; CSc1[c]c(C(=O)CC(=O)O)ccc1 + [H]; 4.838
- phenyl: O=C(O)CC(=O)c1cccc(-c2ccccc2)c1; O=C(O)CC(=O)c1[c]c(-c2ccccc2)ccc1 + [H]; 4.850
- ethyl: CCc1cccc(C(=O)CC(=O)O)c1; CCc1[c]c(C(=O)CC(=O)O)ccc1 + [H]; 4.853
- methyl: Cc1cccc(C(=O)CC(=O)O)c1; Cc1[c]c(C(=O)CC(=O)O)ccc1 + [H]; 4.854
- acetamido: CC(=O)Nc1cccc(C(=O)CC(=O)O)c1; CC(=O)Nc1[c]c(C(=O)CC(=O)O)ccc1 + [H]; 4.855
- H: O=C(O)CC(=O)c1ccccc1; O=C(O)CC(=O)c1[c]cccc1 + [H]; 4.858
- acetoxy: CC(=O)Oc1cccc(C(=O)CC(=O)O)c1; CC(=O)Oc1[c]c(C(=O)CC(=O)O)ccc1 + [H]; 4.865
- cyclopropyl: O=C(O)CC(=O)c1cccc(C2CC2)c1; O=C(O)CC(=O)c1[c]c(C2CC2)ccc1 + [H]; 4.874
- aminomethyl: NCc1cccc(C(=O)CC(=O)O)c1; NCc1[c]c(C(=O)CC(=O)O)ccc1 + [H]; 4.887
- formyl: O=Cc1cccc(C(=O)CC(=O)O)c1; O=Cc1[c]c(C(=O)CC(=O)O)ccc1 + [H]; 4.890
- trifluoromethyl: O=C(O)CC(=O)c1cccc(C(F)(F)F)c1; O=C(O)CC(=O)c1[c]c(C(F)(F)F)ccc1 + [H]; 4.896
- hydroxymethyl: O=C(O)CC(=O)c1cccc(CO)c1; O=C(O)CC(=O)c1[c]c(CO)ccc1 + [H]; 4.897
- methoxycarbonyl: COC(=O)c1cccc(C(=O)CC(=O)O)c1; COC(=O)c1[c]c(C(=O)CC(=O)O)ccc1 + [H]; 4.901
- mercapto: O=C(O)CC(=O)c1cccc(S)c1; O=C(O)CC(=O)c1[c]c(S)ccc1 + [H]; 4.901
- carboxy: O=C(O)CC(=O)c1cccc(C(=O)O)c1; O=C(O)CC(=O)c1[c]c(C(=O)O)ccc1 + [H]; 4.903
- amino: Nc1cccc(C(=O)CC(=O)O)c1; Nc1[c]c(C(=O)CC(=O)O)ccc1 + [H]; 4.904
- methylsulfonyl: CS(=O)(=O)c1cccc(C(=O)CC(=O)O)c1; CS(=O)(=O)c1[c]c(C(=O)CC(=O)O)ccc1 + [H]; 4.909
- bromo: O=C(O)CC(=O)c1cccc(Br)c1; O=C(O)CC(=O)c1[c]c(Br)ccc1 + [H]; 4.911
- cyano: N#Cc1cccc(C(=O)CC(=O)O)c1; N#Cc1[c]c(C(=O)CC(=O)O)ccc1 + [H]; 4.915
- ethynyl: C#Cc1cccc(C(=O)CC(=O)O)c1; C#Cc1[c]c(C(=O)CC(=O)O)ccc1 + [H]; 4.916
- methoxy: COc1cccc(C(=O)CC(=O)O)c1; COc1[c]c(C(=O)CC(=O)O)ccc1 + [H]; 4.920
- hydroxy: O=C(O)CC(=O)c1cccc(O)c1; O=C(O)CC(=O)c1[c]c(O)ccc1 + [H]; 4.924
- chloro: O=C(O)CC(=O)c1cccc(Cl)c1; O=C(O)CC(=O)c1[c]c(Cl)ccc1 + [H]; 4.935
- nitro: O=C(O)CC(=O)c1cccc([N+](=O)[O-])c1; O=C(O)CC(=O)c1[c]c([N+](=O)[O-])ccc1 + [H]; 4.962
- fluoro: O=C(O)CC(=O)c1cccc(F)c1; O=C(O)CC(=O)c1[c]c(F)ccc1 + [H]; 4.981

- 2-hydroxyethyl: O=CC(CCO)CC1CC1; O=[C]C(CCO)CC1CC1 + [H]; 3.867
- H: O=CCCC1CC1; O=[C]CCC1CC1 + [H]; 3.867
- aminomethyl: NCC(C=O)CC1CC1; NCC([C]=O)CC1CC1 + [H]; 3.873
- 4-methoxyphenyl: COc1ccc(C(C=O)CC2CC2)cc1; COc1ccc(C([C]=O)CC2CC2)cc1 + [H]; 3.892
- cyanomethyl: N#CCC(C=O)CC1CC1; N#CCC([C]=O)CC1CC1 + [H]; 3.904
- trifluoromethoxy: O=CC(CC1CC1)OC(F)(F)F; O=[C]C(CC1CC1)OC(F)(F)F + [H]; 3.905
- nitro: O=CC(CC1CC1)[N+](=O)[O-]; O=[C]C(CC1CC1)[N+](=O)[O-] + [H]; 3.936

Oxidation of the C(=O)-H group with hydrogen peroxide with OO:

substituent: molecule; product; reaction enthalpy (eV)
- methoxy: COCN(C=O)C[Si](C)(C)C; COCN(C[Si](C)(C)C)C(=O)O + O; -3.547
- trifluoromethyl: C[Si](C)(C)CN(C=O)CC(F)(F)F; C[Si](C)(C)CN(CC(F)(F)F)C(=O)O + O; -3.543
- fluoro: C[Si](C)(C)CN(C=O)CF; C[Si](C)(C)CN(CF)C(=O)O + O; -3.542
- H: CN(C=O)C[Si](C)(C)C; CN(C[Si](C)(C)C)C(=O)O + O; -3.537
- 4-methoxyphenyl: COc1ccc(CN(C=O)C[Si](C)(C)C)cc1; COc1ccc(CN(C[Si](C)(C)C)C(=O)O)cc1 + O; -3.518
- 2-oxopropyl: CC(=O)CCN(C=O)C[Si](C)(C)C; CC(=O)CCN(C[Si](C)(C)C)C(=O)O + O; -3.513